**Computed isomers (isolated molecules, 298.15 K, from a machine-learned potential, ±0.011 eV)**

C3H7N3OS:

isomer: ΔH relative to the lowest isomer listed (eV)
- CC(=O)NNC(N)=S: 0.000
- NNC(=S)N[C@@H]1CO1: 1.851
- C[S@@](=O)[C@H]1CN=NN1: 2.284
- C[S@@](=O)N1CCN=N1: 2.437

C11H8F3NO2:

- O=[N+]([O-])c1ccc(/C=C/C=C/C(F)(F)F)cc1: 0.000
- O=[N+]([O-])c1ccc(/C=C/C=C\C(F)(F)F)cc1: 0.106
- O=[N+]([O-])c1ccc(/C=C\C=C\C(F)(F)F)cc1: 0.109
- O=[N+]([O-])c1ccc(/C=C\C=C/C(F)(F)F)cc1: 0.205

C8H12O3S:

- C=C[C@@H](S/C=C/CCO)C(=O)O: 0.000
- C=C[C@@H](S/C=C\CCO)C(=O)O: 0.117

C10H11N3O7S2:

- NS(=O)(=O)[C@@H]1CS[C@@H]2C[C@@H](C(=O)Oc3cnc([N+](=O)[O-])o3)[C@H]12: 0.000
- NS(=O)(=O)[C@@H]1CS[C@@H]2C[C@H](C(=O)Oc3cnc([N+](=O)[O-])o3)[C@H]12: 0.182
- NS(=O)(=O)[C@@H]1CS[C@@H]2C[C@@H](C(=O)Oc3cnc([N+](=O)[O-])o3)[C@@H]12: 0.957

C10H17NO2:

- CC(C)[C@@H]1C[C@H](C(N)=O)CCC1=O: 0.000
- CC(C)[C@@H]1C[C@@H](C(N)=O)CCC1=O: 0.031

C8H10O4:

- C=C/C=C(\CC(=O)O)C(=O)OC: 0.000
- C=C/C=C(/CC(=O)O)C(=O)OC: 0.064